Computed enthalpies of homolysis (gas phase, 298.15 K, some bonds left out, machine-learned potential, ±0.6 kcal/mol)

C=CN1C(CC)SC(N)(B(O)O)C1C:

bond	radicals formed	enthalpy of homolysis (kcal/mol)
B-O	C=CN1C(CC)SC(N)([B]O)C1C + hydroxyl radical, [OH]	152.0
O-H	C=CN1C(CC)SC(N)(B([O])O)C1C + hydrogen atom, [H]	116.4
C-H	[CH]=CN1C(CC)SC(N)(B(O)O)C1C + hydrogen atom, [H]	112.6
C-H	C=[C]N1C(CC)SC(N)(B(O)O)C1C + hydrogen atom, [H]	106.3
C-H	[CH2]C1N(C=C)C(CC)SC1(N)B(O)O + hydrogen atom, [H]	102.3
C-H	[CH2]CC1SC(N)(B(O)O)C(C)N1C=C + hydrogen atom, [H]	102.3
N-H	C=CN1C(CC)SC([NH])(B(O)O)C1C + hydrogen atom, [H]	101.9
C-H	C=CN1C([CH]C)SC(N)(B(O)O)C1C + hydrogen atom, [H]	97.3
C-B	C=CN1C(CC)S[C](N)C1C + O[B]O	95.7
C-N	vinyl radical, [CH]=C + CCC1[N]C(C)C(N)(B(O)O)S1	93.7
C-H	C=CN1[C](C)C(N)(B(O)O)SC1CC + hydrogen atom, [H]	90.5
C-C	[CH2]C1SC(N)(B(O)O)C(C)N1C=C + methyl radical, [CH3]	89.2
C-H	C=CN1[C](CC)SC(N)(B(O)O)C1C + hydrogen atom, [H]	86.3
C-C	C=CN1[CH]C(N)(B(O)O)SC1CC + methyl radical, [CH3]	80.4
C-C	C=CN1[CH]SC(N)(B(O)O)C1C + ethyl radical, [CH2]C	77.5
C-N	C=CN1C(CC)S[C](B(O)O)C1C + amino radical, [NH2]	73.6

C=CN1CCCC1NC:

bond	radicals formed	enthalpy of homolysis (kcal/mol)
C-H	[CH]=CN1CCCC1NC + hydrogen atom, [H]	112.4
C-H	C=[C]N1CCCC1NC + hydrogen atom, [H]	105.8
C-H	C=CN1C[CH]CC1NC + hydrogen atom, [H]	98.5
C-H	C=CN1CC[CH]C1NC + hydrogen atom, [H]	98.2
C-N	vinyl radical, [CH]=C + CNC1CCC[N]1	95.9
N-H	C=CN1CCCC1[N]C + hydrogen atom, [H]	95.5
C-H	[CH2]NC1CCCN1C=C + hydrogen atom, [H]	92.9
C-H	C=CN1[CH]CCC1NC + hydrogen atom, [H]	89.7
C-H	C=CN1CCC[C]1NC + hydrogen atom, [H]	89.5
C-N	C=CN1CCCC1[NH] + methyl radical, [CH3]	82.4
C-N	C=CN1[CH]CCC1 + C[NH]	76.5

C=CN1CCCCC1(Oc1n[nH]nc1O)S(C)(=O)=O:

bond	radicals formed	enthalpy of homolysis (kcal/mol)
C-O	C=CN1CCCCC1(Oc1[c]n[nH]n1)S(C)(=O)=O + hydroxyl radical, [OH]	118.8
C-H	[CH]=CN1CCCCC1(Oc1n[nH]nc1O)S(C)(=O)=O + hydrogen atom, [H]	111.8
C-H	C=[C]N1CCCCC1(Oc1n[nH]nc1O)S(C)(=O)=O + hydrogen atom, [H]	107.7
C-H	[CH2]S(=O)(=O)C1(Oc2n[nH]nc2O)CCCCN1C=C + hydrogen atom, [H]	103.8
C-H	C=CN1C[CH]CCC1(Oc1n[nH]nc1O)S(C)(=O)=O + hydrogen atom, [H]	99.2
C-H	C=CN1CC[CH]CC1(Oc1n[nH]nc1O)S(C)(=O)=O + hydrogen atom, [H]	98.7
N-H	C=CN1CCCCC1(OC1=N[N]N=C1O)S(C)(=O)=O + hydrogen atom, [H]	96.2
C-H	C=CN1CCC[CH]C1(Oc1n[nH]nc1O)S(C)(=O)=O + hydrogen atom, [H]	96.1
C-N	vinyl radical, [CH]=C + CS(=O)(=O)C1(Oc2n[nH]nc2O)CCCC[N]1	93.0
C-H	C=CN1[CH]CCCC1(Oc1n[nH]nc1O)S(C)(=O)=O + hydrogen atom, [H]	91.2
O-H	C=CN1CCCCC1(Oc1n[nH]nc1[O])S(C)(=O)=O + hydrogen atom, [H]	87.3
C-S	C=CN1CCCCC1(Oc1n[nH]nc1O)[S](=O)=O + methyl radical, [CH3]	62.9
C-S	C=CN1CCCC[C]1Oc1n[nH]nc1O + C[S](=O)=O	62.1
C-O	C=CN1CCCC[C]1S(C)(=O)=O + [O]c1n[nH]nc1O	53.1